# Calculated geometry (isolated molecules, Å, at the energy minimum)

## CC(C)(C)N1C[C@H](OC(F)(F)F)c2cncnc2C[C@@H]1CN, C14H21F3N4O

Rotational constants (GHz): 0.314, 0.271, 0.162

43
C14H21F3N4O
C 3.14 0.96 0.75
C 2.00 0.07 1.25
C 1.76 0.44 2.72
C 2.47 -1.39 1.18
N 0.74 0.34 0.50
C -0.29 -0.64 0.79
C -1.71 -0.07 0.69
O -2.59 -0.91 1.47
C -2.94 -0.42 2.66
F -1.89 -0.14 3.44
F -3.65 0.71 2.56
F -3.69 -1.32 3.27
C -2.23 -0.06 -0.72
C -3.31 -0.82 -1.15
N -3.70 -0.86 -2.43
C -2.99 -0.12 -3.27
N -1.95 0.66 -2.97
C -1.57 0.70 -1.69
C -0.39 1.55 -1.34
C 0.85 0.75 -0.90
C 1.18 -0.35 -1.92
N 1.31 0.23 -3.25
H 2.84 2.01 0.76
H 3.46 0.70 -0.25
H 3.99 0.84 1.42
H 0.97 -0.15 3.18
H 1.47 1.49 2.79
H 2.67 0.29 3.30
H 3.39 -1.51 1.75
H 1.73 -2.07 1.61
H 2.67 -1.70 0.16
H -0.18 -0.95 1.82
H -0.24 -1.55 0.17
H -1.71 0.94 1.10
H -3.87 -1.43 -0.45
H -3.29 -0.14 -4.31
H -0.14 2.14 -2.22
H -0.65 2.23 -0.53
H 1.66 1.47 -0.96
H 0.42 -1.15 -1.87
H 2.13 -0.80 -1.65
H 0.40 0.45 -3.63
H 1.74 -0.43 -3.88

## CC(C)(C)N1C[C@H](S(N)(=O)=O)[C@@]23CCNC[C@H]2S[C@H]13, C12H23N3O2S2

Rotational constants (GHz): 0.461, 0.288, 0.210

42
C12H23N3O2S2
C -3.64 -0.46 0.55
C -2.57 -1.26 -0.18
C -2.80 -1.14 -1.69
C -2.64 -2.72 0.25
N -1.26 -0.73 0.27
C -0.05 -1.43 -0.31
C 1.02 -0.33 -0.68
S 2.65 -1.07 -0.72
N 3.65 0.07 -1.31
O 2.56 -2.11 -1.70
O 3.08 -1.37 0.61
C 0.52 0.77 0.30
C 1.07 0.48 1.69
C 2.34 1.41 1.81
N 2.73 2.11 0.54
C 1.70 2.97 -0.14
C 0.45 2.32 0.37
S -1.40 2.38 0.15
C -0.92 0.61 -0.15
H -3.62 0.59 0.26
H -3.47 -0.52 1.63
H -4.62 -0.86 0.32
H -2.82 -0.10 -2.01
H -3.77 -1.57 -1.94
H -2.05 -1.67 -2.27
H -3.63 -3.12 0.03
H -1.91 -3.34 -0.28
H -2.45 -2.80 1.32
H 0.36 -2.12 0.43
H -0.29 -2.00 -1.21
H 0.89 -0.02 -1.72
H 3.52 0.19 -2.30
H 3.53 0.93 -0.76
H 1.34 -0.55 1.86
H 0.34 0.77 2.45
H 3.20 0.79 2.07
H 2.19 2.13 2.62
H 3.54 2.67 0.75
H 1.78 4.02 0.15
H 1.84 2.88 -1.22
H 0.49 2.55 1.43
H -0.91 0.64 -1.25

## CC(C)(C)N1C[C@H]2[C@@H](NC[C@H]2[N+](=O)[O-])S1, C9H17N3O2S

Rotational constants (GHz): 0.910, 0.408, 0.329

32
C9H17N3O2S
C 1.00 -1.17 2.61
C 1.32 -1.30 1.12
C 0.40 -2.33 0.47
C 2.77 -1.75 0.98
N 1.20 0.06 0.53
C -0.12 0.71 0.77
C -0.42 1.48 -0.49
C -0.05 0.55 -1.64
N -0.35 1.31 -2.84
C -1.66 1.91 -2.50
C -1.78 2.01 -0.94
N -2.87 1.14 -0.39
O -3.49 1.58 0.56
O -3.03 0.03 -0.88
S 1.63 0.12 -1.18
H 1.63 -0.40 3.06
H 1.20 -2.12 3.10
H -0.04 -0.92 2.79
H 0.54 -3.31 0.94
H 0.63 -2.43 -0.59
H -0.66 -2.07 0.58
H 3.04 -1.88 -0.07
H 2.92 -2.70 1.48
H 3.44 -1.00 1.42
H -0.90 -0.04 0.94
H -0.05 1.34 1.65
H 0.27 2.33 -0.56
H -0.68 -0.34 -1.62
H 0.34 2.05 -2.92
H -1.76 2.88 -2.96
H -2.45 1.26 -2.86
H -2.01 3.00 -0.57

## CC(C)(C)N1C[C@H]2[C@@H](NC[C@@H]2[N+](=O)[O-])S1, C9H17N3O2S

Rotational constants (GHz): 1.047, 0.330, 0.285

32
C9H17N3O2S
C 0.78 2.18 1.34
C 0.30 2.25 -0.11
C -1.07 2.91 -0.18
C 1.28 3.09 -0.92
N 0.19 0.92 -0.76
C -0.88 0.05 -0.21
C -0.36 -1.35 -0.37
C 1.08 -1.30 0.12
N 1.57 -2.66 -0.03
C 0.45 -3.43 0.53
C -0.86 -2.58 0.38
N -1.89 -3.31 -0.42
O -3.02 -3.38 0.04
O -1.54 -3.77 -1.50
S 1.73 0.05 -0.86
H 1.76 1.70 1.40
H 0.08 1.62 1.97
H 0.86 3.18 1.76
H -1.81 2.40 0.45
H -1.00 3.94 0.17
H -1.44 2.91 -1.21
H 0.95 3.14 -1.96
H 2.28 2.67 -0.90
H 1.33 4.10 -0.52
H -1.06 0.26 0.85
H -1.80 0.23 -0.76
H -0.31 -1.61 -1.43
H 1.12 -1.04 1.18
H 1.64 -2.86 -1.03
H 0.63 -3.59 1.60
H 0.36 -4.40 0.04
H -1.34 -2.36 1.32

## CC(C)(C)N1C[C@@H]2[C@@H](NC[C@H]2[N+](=O)[O-])S1, C9H17N3O2S

Rotational constants (GHz): 0.945, 0.366, 0.308

32
C9H17N3O2S
C 2.31 1.13 0.90
C 1.55 1.35 -0.41
C 1.10 2.80 -0.48
C 2.46 1.03 -1.60
N 0.33 0.50 -0.37
C 0.53 -0.94 -0.24
C -0.88 -1.52 -0.23
C -1.77 -0.61 -1.14
N -2.86 -0.08 -0.32
C -3.01 -1.00 0.79
C -1.57 -1.40 1.13
N -1.50 -2.68 1.90
O -0.95 -2.66 2.99
O -1.99 -3.67 1.38
S -0.68 0.65 -1.79
H 1.64 1.26 1.75
H 3.11 1.86 0.97
H 2.76 0.14 0.95
H 0.44 3.03 0.36
H 0.57 3.02 -1.40
H 1.97 3.46 -0.43
H 3.34 1.68 -1.57
H 2.82 -0.00 -1.56
H 1.95 1.19 -2.55
H 1.05 -1.16 0.70
H 1.10 -1.37 -1.07
H -0.90 -2.55 -0.56
H -2.18 -1.17 -1.98
H -2.57 0.83 0.03
H -3.53 -0.54 1.62
H -3.55 -1.89 0.47
H -1.08 -0.66 1.76

## CC(C)(C)N1C[C@H]2C[C@H](F)NCC[C@@H]2C[C@@H]1C(=O)O, C14H25FN2O2

Rotational constants (GHz): 0.604, 0.257, 0.210

44
C14H25FN2O2
C -0.75 2.74 -2.49
C -1.28 1.37 -2.06
C -1.16 0.37 -3.22
C -2.75 1.53 -1.69
N -0.52 0.92 -0.85
C -1.11 -0.22 -0.15
C -0.25 -0.63 1.04
C -1.05 -1.59 1.92
C -0.21 -2.32 2.95
F -1.06 -2.74 3.97
N 0.80 -1.49 3.55
C 2.10 -1.64 2.89
C 2.21 -0.87 1.59
C 1.11 -1.19 0.57
C 1.43 -0.66 -0.83
C 0.93 0.76 -1.08
C 1.72 1.78 -0.26
O 2.92 1.85 -0.29
O 0.96 2.59 0.48
H -0.88 3.46 -1.68
H -1.31 3.08 -3.35
H 0.30 2.72 -2.76
H -0.13 0.26 -3.55
H -1.74 0.73 -4.07
H -1.54 -0.61 -2.94
H -3.24 0.58 -1.52
H -2.85 2.15 -0.80
H -3.26 2.03 -2.51
H -1.26 -1.09 -0.80
H -2.09 0.08 0.22
H -0.05 0.27 1.63
H -1.57 -2.33 1.30
H -1.81 -1.03 2.47
H 0.22 -3.24 2.53
H 0.89 -1.78 4.52
H 2.32 -2.70 2.69
H 2.86 -1.28 3.58
H 2.20 0.20 1.81
H 3.18 -1.09 1.15
H 1.03 -2.28 0.49
H 2.51 -0.67 -1.01
H 0.97 -1.30 -1.58
H 1.17 1.00 -2.11
H 0.05 2.28 0.28